Vibrations, calculated (gas phase, harmonic)

**CC(C)(C)[C@@H]1CCC[C@@H]([N+](=O)[O-])C1, C10H19NO2**

Frequencies (harmonic, cm-1): 23, 25, 72, 129, 180, 225, 245, 260, 268, 275, 322, 336, 338, 369, 399, 437, 444, 469, 504, 535, 574, 605, 752, 778, 822, 855, 873, 897, 912, 939, 948, 950, 958, 965, 1018, 1040, 1056, 1069, 1084, 1123, 1142, 1176, 1208, 1233, 1262, 1280, 1282, 1305, 1335, 1340, 1351, 1366, 1386, 1393, 1398, 1400, 1405, 1405, 1412, 1432, 1476, 1484, 1489, 1492, 1497, 1500, 1508, 1515, 1518, 1528, 1601, 2983, 3023, 3027, 3029, 3034, 3038, 3048, 3049, 3080, 3092, 3097, 3099, 3101, 3105, 3111, 3114, 3119, 3119, 3144
Zero-point energy: 179.6 kcal/mol
Entropy at 298.15 K (vibrations below 60 cm^-1 counted as 60): 472.3 J/(mol K)
Rotational constants (GHz): 1.270, 0.564, 0.480

**CC(C)[C@@H]1CCC[C@H](C#N)C1, C10H17N**

Frequencies (harmonic, cm-1): 46, 104, 117, 122, 218, 232, 248, 254, 281, 311, 347, 390, 418, 466, 490, 523, 539, 590, 792, 825, 863, 886, 902, 929, 943, 950, 974, 996, 1046, 1051, 1075, 1094, 1118, 1127, 1176, 1188, 1216, 1237, 1274, 1291, 1308, 1321, 1336, 1347, 1364, 1370, 1383, 1396, 1402, 1408, 1413, 1427, 1489, 1491, 1494, 1497, 1506, 1509, 1516, 1519, 2288, 2981, 3010, 3023, 3026, 3031, 3031, 3037, 3040, 3046, 3073, 3085, 3095, 3098, 3107, 3108, 3111, 3119
Zero-point energy: 159.3 kcal/mol
Entropy at 298.15 K (vibrations below 60 cm^-1 counted as 60): 436.4 J/(mol K)
Rotational constants (GHz): 1.594, 0.711, 0.565

**CC(C)[C@@H]1CCC[C@H](Cc2ccccc2)C1, C16H24**

Frequencies (harmonic, cm-1): 25, 38, 46, 64, 120, 143, 145, 228, 235, 249, 259, 290, 294, 332, 358, 411, 417, 426, 433, 467, 489, 542, 572, 594, 629, 711, 760, 792, 823, 839, 857, 860, 874, 892, 918, 927, 936, 951, 971, 975, 986, 1003, 1009, 1019, 1048, 1050, 1064, 1083, 1094, 1103, 1125, 1130, 1153, 1172, 1186, 1198, 1210, 1216, 1234, 1238, 1286, 1296, 1306, 1308, 1326, 1334, 1353, 1355, 1367, 1369, 1382, 1388, 1396, 1401, 1405, 1411, 1424, 1484, 1485, 1487, 1493, 1494, 1495, 1504, 1507, 1514, 1518, 1533, 1632, 1654, 2979, 2991, 3005, 3005, 3010, 3017, 3019, 3023, 3029, 3035, 3059, 3064, 3069, 3074, 3079, 3102, 3105, 3106, 3115, 3165, 3169, 3184, 3192, 3206
Zero-point energy: 228.6 kcal/mol
Entropy at 298.15 K (vibrations below 60 cm^-1 counted as 60): 522.2 J/(mol K)
Rotational constants (GHz): 0.766, 0.316, 0.255

**CC(C)[C@@H]1CCC[C@@H](F)C1, C9H17F**

Frequencies (harmonic, cm-1): 48, 91, 145, 178, 225, 242, 261, 318, 335, 397, 405, 413, 473, 490, 512, 688, 784, 829, 867, 880, 901, 907, 929, 968, 976, 995, 1015, 1064, 1075, 1104, 1119, 1153, 1176, 1184, 1200, 1240, 1266, 1288, 1308, 1341, 1356, 1368, 1369, 1383, 1394, 1397, 1403, 1407, 1417, 1424, 1474, 1481, 1493, 1495, 1503, 1506, 1512, 1526, 2992, 2997, 3010, 3022, 3028, 3032, 3033, 3043, 3064, 3087, 3091, 3096, 3098, 3101, 3104, 3123, 3126
Zero-point energy: 155.5 kcal/mol
Entropy at 298.15 K (vibrations below 60 cm^-1 counted as 60): 415.7 J/(mol K)
Rotational constants (GHz): 2.165, 0.876, 0.713

**CC(C)[C@@H]1CCC[C@H](F)C1, C9H17F**

Frequencies (harmonic, cm-1): 45, 104, 152, 173, 227, 235, 270, 329, 346, 377, 404, 426, 446, 475, 511, 555, 795, 846, 874, 890, 910, 929, 945, 965, 977, 1000, 1054, 1060, 1086, 1112, 1129, 1142, 1191, 1197, 1200, 1239, 1267, 1287, 1303, 1321, 1346, 1352, 1363, 1379, 1383, 1396, 1406, 1408, 1417, 1424, 1488, 1492, 1494, 1498, 1506, 1510, 1514, 1526, 2976, 3004, 3011, 3024, 3025, 3028, 3031, 3034, 3043, 3085, 3093, 3098, 3099, 3104, 3107, 3125, 3128
Zero-point energy: 155.4 kcal/mol
Entropy at 298.15 K (vibrations below 60 cm^-1 counted as 60): 416.0 J/(mol K)
Rotational constants (GHz): 2.126, 0.834, 0.632